Computed conformers (gas phase, atoms numbered as in the SMILES, hydrogens last, ±0.4 kJ/mol)

CC(=O)C1CCN(C(=O)O)CC1

| conformer | shape | ΔE (kJ/mol) |
| --- | --- | --- |
| 1 | C1-C2-C4-C5 -180°; C6-N7-C8-O9 176°; N7-C8-O10-H21 -180° | 0.00 |
| 2 | C1-C2-C4-C5 50°; C6-N7-C8-O9 -1°; N7-C8-O10-H21 180° | 1.54 |
| 3 | C1-C2-C4-C5 38°; C6-N7-C8-O9 8°; N7-C8-O10-H21 -178° | 3.13 |
| 4 | C1-C2-C4-C5 -170°; C6-N7-C8-O9 -177°; N7-C8-O10-H21 179° | 15.73 |
| 5 | C1-C2-C4-C5 -167°; C6-N7-C8-O9 -4°; N7-C8-O10-H21 179° | 16.91 |

CC(=O)C1CCN(C(C)(C)C)CC1

| conformer | shape | ΔE (kJ/mol) |
| --- | --- | --- |
| 1 | C1-C2-C4-C5 -57°; C6-N7-C8-C9 64°; C2 on C4 equatorial; C8 on N7 equatorial | 0.00 |
| 2 | C1-C2-C4-C5 81°; C6-N7-C8-C9 -175°; C2 on C4 equatorial; C8 on N7 equatorial | 2.23 |
| 3 | C1-C2-C4-C5 -50°; C6-N7-C8-C9 -61°; C2 on C4 axial; C8 on N7 equatorial | 2.44 |
| 4 | C1-C2-C4-C5 170°; C6-N7-C8-C9 -165° | 18.94 |

CC(=O)C1CCN(C(N)=O)CC1

| conformer | shape | ΔE (kJ/mol) |
| --- | --- | --- |
| 1 | C1-C2-C4-C5 179°; C6-N7-C8-N9 28°; N7-C8-N9-H21 33° | 0.00 |
| 2 | C1-C2-C4-C5 -177°; C6-N7-C8-N9 -24°; N7-C8-N9-H21 -166° | 1.38 |
| 3 | C1-C2-C4-C5 -41°; C6-N7-C8-N9 171°; N7-C8-N9-H21 34° | 2.49 |
| 4 | C1-C2-C4-C5 56°; C6-N7-C8-N9 -26°; N7-C8-N9-H21 -35° | 2.92 |
| 5 | C1-C2-C4-C5 -179°; C6-N7-C8-N9 -171°; N7-C8-N9-H21 171° | 5.00 |

CC(=O)C1CCN(C2CC2)CC1

| conformer | shape | ΔE (kJ/mol) |
| --- | --- | --- |
| 1 | C1-C2-C4-C5 58°; C6-N7-C8-C9 153°; C2 on C4 equatorial; C8 on N7 equatorial | 0.00 |
| 2 | C1-C2-C4-C5 -42°; C6-N7-C8-C9 153°; C2 on C4 equatorial; C8 on N7 equatorial | 2.38 |
| 3 | C1-C2-C4-C5 174°; C6-N7-C8-C9 153°; C2 on C4 axial; C8 on N7 equatorial | 2.57 |
| 4 | C1-C2-C4-C5 178°; C6-N7-C8-C9 -51°; C2 on C4 equatorial; C8 on N7 equatorial | 18.52 |
| 5 | C1-C2-C4-C5 -42°; C6-N7-C8-C9 -52°; C2 on C4 equatorial; C8 on N7 equatorial | 20.94 |

CC(=O)C1CCN(Cl)CC1

| conformer | shape | ΔE (kJ/mol) |
| --- | --- | --- |
| 1 | C1-C2-C4-C5 70°; C2 on C4 axial; Cl8 on N7 equatorial | 0.00 |
| 2 | C1-C2-C4-C5 177°; C2 on C4 equatorial; Cl8 on N7 axial | 2.34 |
| 3 | C1-C2-C4-C5 161°; C2 on C4 axial; Cl8 on N7 axial | 3.79 |
| 4 | C1-C2-C4-C5 -44°; C2 on C4 equatorial; Cl8 on N7 axial | 3.95 |
| 5 | C1-C2-C4-C5 -169° | 21.72 |

CC(=O)C1CCN(N)CC1

| conformer | shape | ΔE (kJ/mol) |
| --- | --- | --- |
| 1 | C1-C2-C4-C5 179°; C6-N7-N8-H19 -40°; C2 on C4 equatorial; N8 on N7 equatorial | 0.00 |
| 2 | C1-C2-C4-C5 -178°; C6-N7-N8-H19 -162°; C2 on C4 equatorial; N8 on N7 equatorial | 1.15 |
| 3 | C1-C2-C4-C5 -42°; C6-N7-N8-H19 162°; C2 on C4 equatorial; N8 on N7 equatorial | 2.77 |
| 4 | C1-C2-C4-C5 60°; C6-N7-N8-H19 70°; C2 on C4 equatorial; N8 on N7 equatorial | 9.79 |
| 5 | C1-C2-C4-C5 -43°; C6-N7-N8-H19 67°; C2 on C4 equatorial; N8 on N7 equatorial | 12.64 |